## Calculated bond strengths of CCOCP(C)C1(F)CCC(C(=O)Nc2cccs2)CCO1 (isolated molecules, 298.15 K, machine-learned potential, ±0.7 kcal/mol)

| bond | radicals formed | bond dissociation enthalpy (kcal/mol) |
| --- | --- | --- |
| C-H | CCOCP(C)C1(F)CCC(C(=O)Nc2cc[c]s2)CCO1 + [H] | 117.7 |
| C-H | CCOCP(C)C1(F)CCC(C(=O)Nc2[c]ccs2)CCO1 + [H] | 116.0 |
| C-H | CCOCP(C)C1(F)CCC(C(=O)Nc2c[c]cs2)CCO1 + [H] | 115.3 |
| C-F | CCOCP(C)[C]1CCC(C(=O)Nc2cccs2)CCO1 + [F] | 113.0 |
| C-N | CCOCP(C)C1(F)CCC(C([NH])=O)CCO1 + [c]1cccs1 | 112.2 |
| C-H | [CH2]COCP(C)C1(F)CCC(C(=O)Nc2cccs2)CCO1 + [H] | 102.6 |
| C-H | CCOCP(C)C1(F)CCC(C(=O)Nc2cccs2)[CH]CO1 + [H] | 100.2 |
| C-H | CCOCP(C)C1(F)C[CH]C(C(=O)Nc2cccs2)CCO1 + [H] | 99.0 |
| C-H | CCOCP(C)C1(F)CCC(C(=O)Nc2cccs2)C[CH]O1 + [H] | 99.0 |
| C-H | [CH2]P(COCC)C1(F)CCC(C(=O)Nc2cccs2)CCO1 + [H] | 98.5 |
| C-H | CCOCP(C)C1(F)[CH]CC(C(=O)Nc2cccs2)CCO1 + [H] | 97.2 |
| C-H | C[CH]OCP(C)C1(F)CCC(C(=O)Nc2cccs2)CCO1 + [H] | 95.3 |
| C-H | CCO[CH]P(C)C1(F)CCC(C(=O)Nc2cccs2)CCO1 + [H] | 92.2 |
| C-H | CCOCP(C)C1(F)CC[C](C(=O)Nc2cccs2)CCO1 + [H] | 90.9 |
| C-C | [CH3] + [CH2]OCP(C)C1(F)CCC(C(=O)Nc2cccs2)CCO1 | 88.1 |
| C-C | CCOCP(C)C1(F)CC[CH]CCO1 + O=[C]Nc1cccs1 | 87.6 |
| N-H | CCOCP(C)C1(F)CCC(C(=O)[N]c2cccs2)CCO1 + [H] | 85.3 |
| C-O | [CH2]C + CP(C[O])C1(F)CCC(C(=O)Nc2cccs2)CCO1 | 81.8 |
| C-O | CC[O] + [CH2]P(C)C1(F)CCC(C(=O)Nc2cccs2)CCO1 | 80.0 |
| C-P | CCOC[P]C1(F)CCC(C(=O)Nc2cccs2)CCO1 + [CH3] | 77.5 |
| C-N | CCOCP(C)C1(F)CCC([C]=O)CCO1 + [NH]c1cccs1 | 75.4 |
| C-P | CCOC[P]C + O=C(Nc1cccs1)C1CCO[C](F)CC1 | 72.4 |
| C-P | [CH2]OCC + C[P]C1(F)CCC(C(=O)Nc2cccs2)CCO1 | 69.0 |